**Conformers, computed (isolated molecules, atoms numbered as in the SMILES, hydrogens last, ±0.004 eV)**

**CSN1CC[C@@H](Cl)CC1=O**

| conformer | shape | ΔE (eV) |
| --- | --- | --- |
| 1 | C1-S2-N3-C4 -95° | 0.000 |
| 2 | C1-S2-N3-C4 96° | 0.024 |
| 3 | C1-S2-N3-C4 -111° | 0.038 |
| 4 | C1-S2-N3-C4 113° | 0.039 |
| 5 | C1-S2-N3-C4 -96° | 0.145 |

**C[C@@]12CCCCC[C@@H]1CCC[C@@]2(CO)NO**

| conformer | shape | ΔE (eV) |
| --- | --- | --- |
| 1 | C11-C12-C13-O14 68°; C12-C13-O14-H39 80°; C11-C12-N15-O16 -154°; C12-N15-O16-H41 -126°; C1 on C2 axial; C3 on C2 equatorial; C7 on C8 axial; C13 on C12 axial; N15 on C12 equatorial; hydrogen bond O14-H···O16 2.17 Å | 0.000 |
| 2 | C11-C12-C13-O14 154°; C12-C13-O14-H39 -65°; C11-C12-N15-O16 46°; C12-N15-O16-H41 -120°; C1 on C2 axial; C3 on C2 equatorial; C7 on C8 axial; C13 on C12 axial; N15 on C12 equatorial | 0.155 |
| 3 | C11-C12-C13-O14 72°; C12-C13-O14-H39 -75°; C11-C12-N15-O16 -157°; C12-N15-O16-H41 69°; C1 on C2 axial; C3 on C2 equatorial; C7 on C8 axial; C13 on C12 axial; N15 on C12 equatorial; hydrogen bond O16-H···O14 2.12 Å | 0.160 |
| 4 | C11-C12-C13-O14 155°; C12-C13-O14-H39 -77°; C11-C12-N15-O16 -74°; C12-N15-O16-H41 127°; hydrogen bond O14-H···O16 2.13 Å | 0.212 |

**C[C@@]12CCCCC[C@@H]1CCC[C@]2(CO)NO**

| conformer | shape | ΔE (eV) |
| --- | --- | --- |
| 1 | C11-C12-C13-O14 -172°; C12-C13-O14-H39 36°; C11-C12-N15-O16 45°; C12-N15-O16-H41 126°; C1 on C2 axial; C3 on C2 equatorial; C7 on C8 axial; C13 on C12 equatorial; N15 on C12 axial | 0.000 |
| 2 | C11-C12-C13-O14 -37°; C12-C13-O14-H39 -57°; C11-C12-N15-O16 73°; C12-N15-O16-H41 -122°; C1 on C2 equatorial; C3 on C2 axial; C7 on C8 equatorial; C13 on C12 axial; N15 on C12 equatorial; hydrogen bond O14-H···O16 2.02 Å | 0.005 |
| 3 | C11-C12-C13-O14 -53°; C12-C13-O14-H39 69°; C11-C12-N15-O16 -33°; C12-N15-O16-H41 -123°; C1 on C2 equatorial; C3 on C2 axial; C7 on C8 equatorial; C13 on C12 axial; N15 on C12 equatorial; hydrogen bond N15-H···O14 2.25 Å | 0.042 |
| 4 | C11-C12-C13-O14 43°; C12-C13-O14-H39 -76°; C11-C12-N15-O16 46°; C12-N15-O16-H41 129°; C1 on C2 axial; C3 on C2 equatorial; C7 on C8 axial; C13 on C12 equatorial; N15 on C12 axial | 0.104 |
| 5 | C11-C12-C13-O14 -52°; C12-C13-O14-H39 -39°; C11-C12-N15-O16 -172°; C12-N15-O16-H41 -125°; C1 on C2 equatorial; C3 on C2 axial; C7 on C8 equatorial; C13 on C12 axial; N15 on C12 equatorial | 0.116 |

**C[C@@]12CCCCC[C@H]1CCC[C@@]2(CO)NO**

| conformer | shape | ΔE (eV) |
| --- | --- | --- |
| 1 | C11-C12-C13-O14 63°; C12-C13-O14-H39 79°; C11-C12-N15-O16 -148°; C12-N15-O16-H41 -131°; C1 on C2 axial; C3 on C2 equatorial; C7 on C8 equatorial; C13 on C12 axial; N15 on C12 equatorial; hydrogen bond O14-H···O16 2.16 Å | 0.000 |
| 2 | C11-C12-C13-O14 34°; C12-C13-O14-H39 56°; C11-C12-N15-O16 -65°; C12-N15-O16-H41 -132°; C1 on C2 axial; C3 on C2 equatorial; C7 on C8 equatorial; C13 on C12 axial; N15 on C12 equatorial; hydrogen bond O14-H···O16 2.05 Å | 0.019 |
| 3 | C11-C12-C13-O14 55°; C12-C13-O14-H39 -72°; C11-C12-N15-O16 34°; C12-N15-O16-H41 125°; C1 on C2 axial; C3 on C2 equatorial; C7 on C8 equatorial; C13 on C12 axial; N15 on C12 equatorial; hydrogen bond N15-H···O14 2.23 Å | 0.078 |
| 4 | C11-C12-C13-O14 179°; C12-C13-O14-H39 -154°; C11-C12-N15-O16 -60°; C12-N15-O16-H41 125° | 0.128 |
| 5 | C11-C12-C13-O14 51°; C12-C13-O14-H39 160°; C11-C12-N15-O16 -170°; C12-N15-O16-H41 -127° | 0.186 |